Calculated conformers of O=C(/C=C/CCO)CC(F)F (gas phase, atoms numbered as in the SMILES, hydrogens last, from a machine-learned potential, ±0.4 kJ/mol)

conformer: shape | energy above the lowest (kJ/mol)
- 1: O1-C2-C3-C4 -178°; C3-C4-C5-C6 106°; C4-C5-C6-O7 -67°; C5-C6-O7-H18 58°; O1-C2-C8-C9 -15° | 0.00
- 2: O1-C2-C3-C4 2°; C3-C4-C5-C6 -106°; C4-C5-C6-O7 65°; C5-C6-O7-H18 -62°; O1-C2-C8-C9 -15° | 0.11
- 3: O1-C2-C3-C4 7°; C3-C4-C5-C6 107°; C4-C5-C6-O7 -65°; C5-C6-O7-H18 59°; O1-C2-C8-C9 -14° | 0.38
- 4: O1-C2-C3-C4 179°; C3-C4-C5-C6 127°; C4-C5-C6-O7 60°; C5-C6-O7-H18 72°; O1-C2-C8-C9 16° | 1.36
- 5: O1-C2-C3-C4 178°; C3-C4-C5-C6 123°; C4-C5-C6-O7 -62°; C5-C6-O7-H18 -178°; O1-C2-C8-C9 14° | 2.15